Vibrations, calculated (gas phase, harmonic)

OCOc1cccc(Cc2ccccc2)c1, C14H14O2:

Frequencies (harmonic, cm-1): 12, 21, 50, 62, 114, 160, 209, 226, 259, 306, 347, 359, 404, 410, 451, 466, 525, 549, 560, 628, 636, 647, 704, 712, 729, 777, 796, 831, 857, 883, 899, 922, 929, 969, 986, 986, 1004, 1015, 1019, 1046, 1050, 1085, 1094, 1105, 1108, 1170, 1176, 1184, 1194, 1199, 1229, 1275, 1293, 1312, 1336, 1348, 1357, 1364, 1402, 1448, 1481, 1485, 1493, 1530, 1532, 1534, 1632, 1645, 1649, 1655, 3044, 3063, 3092, 3123, 3168, 3169, 3178, 3184, 3194, 3194, 3206, 3206, 3210, 3835
Zero-point energy: 155.4 kcal/mol
Entropy at 298.15 K (vibrations below 60 cm^-1 counted as 60): 492.0 J/(mol K)
Rotational constants (GHz): 0.767, 0.347, 0.275

C[S@@](=O)[C@@H](C=O)/C=C/CN, C6H11NO2S:

Frequencies (harmonic, cm-1): 52, 57, 64, 75, 123, 200, 210, 220, 231, 268, 293, 302, 341, 401, 429, 607, 623, 696, 714, 809, 857, 929, 940, 954, 955, 1009, 1015, 1029, 1116, 1126, 1145, 1178, 1192, 1258, 1322, 1326, 1337, 1376, 1419, 1432, 1460, 1468, 1503, 1660, 1717, 1761, 2975, 3006, 3051, 3052, 3070, 3145, 3160, 3162, 3201, 3509, 3598
Zero-point energy: 106.0 kcal/mol
Entropy at 298.15 K (vibrations below 60 cm^-1 counted as 60): 462.5 J/(mol K)
Rotational constants (GHz): 1.751, 0.655, 0.577

C[S@@](=O)[C@@H](C=O)/C=C\CN, C6H11NO2S:

Frequencies (harmonic, cm-1): 44, 55, 89, 121, 144, 172, 188, 225, 265, 292, 319, 351, 360, 396, 497, 562, 587, 701, 759, 798, 896, 899, 919, 958, 968, 1002, 1027, 1043, 1085, 1098, 1140, 1187, 1202, 1262, 1278, 1328, 1329, 1403, 1410, 1449, 1464, 1472, 1512, 1664, 1701, 1771, 2942, 3005, 3049, 3055, 3065, 3151, 3152, 3176, 3176, 3488, 3583
Zero-point energy: 106.1 kcal/mol
Entropy at 298.15 K (vibrations below 60 cm^-1 counted as 60): 451.4 J/(mol K)
Rotational constants (GHz): 1.749, 0.821, 0.619

C[S@@](=O)[C@H](C=O)/C=C\CN, C6H11NO2S:

Frequencies (harmonic, cm-1): 57, 69, 84, 130, 136, 193, 211, 223, 246, 302, 307, 332, 349, 412, 509, 559, 617, 699, 723, 794, 894, 908, 939, 951, 964, 1002, 1016, 1056, 1100, 1116, 1145, 1182, 1200, 1269, 1308, 1334, 1337, 1403, 1420, 1450, 1454, 1471, 1508, 1663, 1702, 1767, 2960, 3014, 3048, 3065, 3086, 3158, 3160, 3162, 3186, 3491, 3581
Zero-point energy: 106.4 kcal/mol
Entropy at 298.15 K (vibrations below 60 cm^-1 counted as 60): 449.4 J/(mol K)
Rotational constants (GHz): 1.620, 0.861, 0.667

O=[N+]([O-])[C@@H]1CS[C@H]1F, C3H4FNO2S:

Frequencies (harmonic, cm-1): 37, 82, 178, 266, 302, 407, 472, 527, 642, 721, 752, 808, 875, 961, 1017, 1113, 1123, 1143, 1188, 1221, 1277, 1330, 1400, 1410, 1505, 1612, 3106, 3124, 3132, 3178
Zero-point energy: 49.9 kcal/mol
Entropy at 298.15 K (vibrations below 60 cm^-1 counted as 60): 364.9 J/(mol K)
Rotational constants (GHz): 2.935, 1.355, 0.998

C=CCOC(=S)CF, C5H7FOS:

Frequencies (harmonic, cm-1): 38, 50, 114, 130, 210, 244, 256, 402, 508, 555, 566, 593, 821, 949, 954, 1004, 1012, 1030, 1034, 1083, 1125, 1242, 1265, 1274, 1322, 1332, 1411, 1427, 1460, 1488, 1498, 1703, 3045, 3071, 3085, 3140, 3161, 3172, 3259
Zero-point energy: 71.5 kcal/mol
Entropy at 298.15 K (vibrations below 60 cm^-1 counted as 60): 396.7 J/(mol K)
Rotational constants (GHz): 2.179, 1.203, 0.784